**Conformers of Cc1nc(C(=O)[C@@H](OCC(N)=O)C(=O)[C@@H]2[C@H](CO)N[C@@H]2F)no1 (computed, isolated molecules, atoms numbered as in the SMILES, hydrogens last, ±0.1 kcal/mol)**

conformer: shape | relative energy (kcal/mol)
- 1: N3-C4-C5-O6 179°; C4-C5-C7-O8 171°; C5-C7-O8-C9 -85°; C7-O8-C9-C10 140°; O8-C9-C10-N11 -28°; hydrogen bond N11-H···O6 2.21 Å; hydrogen bond O18-H···N3 1.95 Å | 0.00
- 2: N3-C4-C5-O6 169°; C4-C5-C7-O8 170°; C5-C7-O8-C9 -73°; C7-O8-C9-C10 -166°; O8-C9-C10-N11 18°; hydrogen bond N11-H···N19 2.06 Å | 0.04
- 3: N3-C4-C5-O6 -13°; C4-C5-C7-O8 154°; C5-C7-O8-C9 -149°; C7-O8-C9-C10 -76°; O8-C9-C10-N11 173°; hydrogen bond O18-H···O12 1.90 Å | 1.00
- 4: N3-C4-C5-O6 154°; C4-C5-C7-O8 170°; C5-C7-O8-C9 -80°; C7-O8-C9-C10 -75°; O8-C9-C10-N11 178°; hydrogen bond O18-H···O14 2.04 Å | 1.53
- 5: N3-C4-C5-O6 -13°; C4-C5-C7-O8 166°; C5-C7-O8-C9 65°; C7-O8-C9-C10 144°; O8-C9-C10-N11 152°; hydrogen bond O18-H···O14 1.98 Å | 2.62